# Enthalpies of isomers, calculated (isolated molecules, 298.15 K, ±0.2 kcal/mol)

## C15H20N2O2S

isomer: enthalpy above the lowest of these (kcal/mol)
O=C(Oc1ccncn1)[C@H]1CC[C@H]2CCCS[C@H]2CC1: 3.5
O=C(Oc1ccncn1)[C@H]1CC[C@@H]2CCCS[C@@H]2CC1: 1.2
O=C(Oc1ccncn1)[C@H]1CC[C@@H]2CCCS[C@H]2CC1: 0.6
O=C(Oc1ccncn1)[C@H]1CC[C@H]2CCCS[C@@H]2CC1: 0.0

## C6H10BrN

NC/C=C(/Br)C1CC1: 1.7
NC/C=C(\Br)C1CC1: 0.0